## Conformers (computed, isolated molecules, atoms numbered as in the SMILES, hydrogens last, ±0.1 kcal/mol)

### O=C(NC(F)(F)c1cnncn1)C1CCCC1

| conformer | shape | energy above the lowest (kcal/mol) |
| --- | --- | --- |
| 1 | O1-C2-N3-C4 9°; C2-N3-C4-F5 -80°; N3-C4-C7-C8 -134°; O1-C2-C13-C14 30° | 0.00 |
| 2 | O1-C2-N3-C4 -11°; C2-N3-C4-F5 80°; N3-C4-C7-C8 134°; O1-C2-C13-C14 96° | 0.24 |
| 3 | O1-C2-N3-C4 3°; C2-N3-C4-F5 -77°; N3-C4-C7-C8 -128°; O1-C2-C13-C14 -24° | 0.55 |
| 4 | O1-C2-N3-C4 -176°; C2-N3-C4-F5 60°; N3-C4-C7-C8 173°; O1-C2-C13-C14 30° | 0.97 |
| 5 | O1-C2-N3-C4 -4°; C2-N3-C4-F5 62°; N3-C4-C7-C8 -176°; O1-C2-C13-C14 -15° | 1.40 |

### O=C(NC(F)F)[C@@H]1[C@@H](CC2CCCCC2)CC[C@@H]2CCCC[C@@H]21

| conformer | shape | energy above the lowest (kcal/mol) |
| --- | --- | --- |
| 1 | O1-C2-N3-C4 3°; C2-N3-C4-F5 -126°; O1-C2-C7-C8 -147°; C7-C8-C9-C10 180°; C8-C9-C10-C11 55°; C2 on C7 equatorial; C9 on C8 equatorial; C19 on C18 equatorial; C22 on C23 axial; C9 on C10 axial; C17 on C18 axial; C7 on C23 equatorial | 0.00 |
| 2 | O1-C2-N3-C4 4°; C2-N3-C4-F5 114°; O1-C2-C7-C8 31°; C7-C8-C9-C10 180°; C8-C9-C10-C11 57° | 3.84 |
| 3 | O1-C2-N3-C4 3°; C2-N3-C4-F5 120°; O1-C2-C7-C8 32°; C7-C8-C9-C10 179°; C8-C9-C10-C11 61° | 4.19 |
| 4 | O1-C2-N3-C4 -1°; C2-N3-C4-F5 129°; O1-C2-C7-C8 51°; C7-C8-C9-C10 -76°; C8-C9-C10-C11 -179° | 4.96 |
| 5 | O1-C2-N3-C4 4°; C2-N3-C4-F5 117°; O1-C2-C7-C8 31°; C7-C8-C9-C10 -176°; C8-C9-C10-C11 143° | 6.44 |

### O=C(NC(F)F)[C@@H]1[C@@H](CC2CCCCC2)CC[C@@H]2CCCC[C@H]21

| conformer | shape | energy above the lowest (kcal/mol) |
| --- | --- | --- |
| 1 | O1-C2-N3-C4 -6°; C2-N3-C4-F5 137°; O1-C2-C7-C8 61°; C7-C8-C9-C10 -76°; C8-C9-C10-C11 -57° | 0.00 |
| 2 | O1-C2-N3-C4 -4°; C2-N3-C4-F5 -110°; O1-C2-C7-C8 59°; C7-C8-C9-C10 -73°; C8-C9-C10-C11 -59° | 0.71 |
| 3 | O1-C2-N3-C4 6°; C2-N3-C4-F5 106°; O1-C2-C7-C8 -121°; C7-C8-C9-C10 -179°; C8-C9-C10-C11 -176° | 0.91 |
| 4 | O1-C2-N3-C4 4°; C2-N3-C4-F5 110°; O1-C2-C7-C8 57°; C7-C8-C9-C10 -141°; C8-C9-C10-C11 67° | 2.97 |
| 5 | O1-C2-N3-C4 3°; C2-N3-C4-F5 113°; O1-C2-C7-C8 58°; C7-C8-C9-C10 -178°; C8-C9-C10-C11 46° | 3.42 |

### O=C(NC(F)F)c1cnccn1

| conformer | shape | energy above the lowest (kcal/mol) |
| --- | --- | --- |
| 1 | O1-C2-N3-C4 0°; C2-N3-C4-F5 128°; O1-C2-C7-C8 0° | 0.00 |
| 2 | O1-C2-N3-C4 -1°; C2-N3-C4-F5 60°; O1-C2-C7-C8 0° | 4.30 |
| 3 | O1-C2-N3-C4 -163°; C2-N3-C4-F5 62°; O1-C2-C7-C8 11° | 6.30 |

17
O=C(NC(F)F)c1cnccn1 conformer 1, 0.00 kcal/mol
O -0.1401 -1.7552 1.4180
C -0.2397 -0.6586 0.9067
N -0.8619 0.4091 1.4807
C -1.4564 0.3258 2.7505
F -0.9944 1.3207 3.5437
F -2.7960 0.5123 2.6652
C 0.3333 -0.3615 -0.4462
C 0.9985 -1.3634 -1.1464
N 1.5276 -1.1411 -2.3495
C 1.3787 0.0914 -2.8352
C 0.7106 1.0922 -2.1360
N 0.1833 0.8705 -0.9346
H -0.8934 1.2725 0.9600
H -1.2502 -0.6393 3.2000
H 1.0972 -2.3497 -0.7171
H 1.8028 0.2894 -3.8100
H 0.6002 2.0848 -2.5497

17
O=C(NC(F)F)c1cnccn1 conformer 2, 4.30 kcal/mol
O -0.6063 -2.1404 -0.3407
C -0.6207 -0.9404 -0.1935
N -1.7395 -0.1537 -0.2501
C -3.0353 -0.6424 -0.5117
F -3.4206 -1.5460 0.4136
F -3.0979 -1.2638 -1.7086
C 0.6326 -0.1574 0.0755
C 1.8530 -0.8228 0.1567
N 2.9910 -0.1701 0.3914
C 2.8872 1.1507 0.5441
C 1.6684 1.8159 0.4638
N 0.5317 1.1639 0.2274
H -1.6019 0.8340 -0.1115
H -3.7436 0.1826 -0.5101
H 1.8932 -1.8944 0.0271
H 3.8008 1.6965 0.7357
H 1.6078 2.8878 0.5909

17
O=C(NC(F)F)c1cnccn1 conformer 3, 6.30 kcal/mol
O -0.0838 2.6165 0.4677
C 0.3464 1.4851 0.3710
N 1.6786 1.2309 0.5893
C 2.4517 0.0945 0.2336
F 2.4965 -0.0718 -1.1132
F 3.7133 0.3590 0.6361
C -0.5860 0.3558 0.0493
C -1.8804 0.6782 -0.3600
N -2.7793 -0.2607 -0.6485
C -2.3706 -1.5233 -0.5131
C -1.0838 -1.8455 -0.0988
N -0.1819 -0.9063 0.1811
H 2.2169 2.0759 0.7120
H 2.1000 -0.8262 0.6753
H -2.1761 1.7132 -0.4476
H -3.0881 -2.2995 -0.7414
H -0.7734 -2.8757 0.0074

### O=C(NC(F)F)c1cocn1

| conformer | shape | energy above the lowest (kcal/mol) |
| --- | --- | --- |
| 1 | O1-C2-N3-C4 0°; C2-N3-C4-F5 -123°; O1-C2-C7-C8 0° | 0.00 |
| 2 | O1-C2-N3-C4 0°; C2-N3-C4-F5 -60°; O1-C2-C7-C8 0° | 4.40 |
| 3 | O1-C2-N3-C4 -163°; C2-N3-C4-F5 78°; O1-C2-C7-C8 8° | 4.95 |
| 4 | O1-C2-N3-C4 -2°; C2-N3-C4-F5 136°; O1-C2-C7-C8 -153° | 6.95 |

15
O=C(NC(F)F)c1cocn1 conformer 1, 0.00 kcal/mol
O 0.4216 1.8270 0.7679
C 0.0922 0.8028 0.2051
N -0.6929 0.7525 -0.9132
C -1.1879 1.9160 -1.5235
F -2.5406 1.8724 -1.5921
F -0.7569 1.9977 -2.8059
C 0.5093 -0.5304 0.6771
C 1.2729 -0.8259 1.7523
O 1.4010 -2.1777 1.8107
C 0.6952 -2.6311 0.7497
N 0.1428 -1.7112 0.0385
H -0.9049 -0.1494 -1.3117
H -0.8725 2.7936 -0.9704
H 1.7580 -0.2404 2.5087
H 0.6627 -3.6958 0.6065

15
O=C(NC(F)F)c1cocn1 conformer 2, 4.40 kcal/mol
O -1.1781 -1.3948 -0.8516
C -0.5830 -0.5358 -0.2434
N -1.0791 0.1495 0.8386
C -2.3588 -0.0649 1.3890
F -3.3340 0.1601 0.4832
F -2.5108 -1.3382 1.8117
C 0.7850 -0.1068 -0.6022
C 1.5574 -0.5650 -1.6118
O 2.7355 0.1138 -1.5746
C 2.6071 0.9583 -0.5274
N 1.4801 0.8806 0.0911
H -0.4816 0.8434 1.2558
H -2.5076 0.6029 2.2343
H 1.4260 -1.3040 -2.3776
H 3.4419 1.6008 -0.3151

15
O=C(NC(F)F)c1cocn1 conformer 3, 4.95 kcal/mol
O -0.5082 -2.1442 -1.0717
C -0.0865 -1.2380 -0.3806
N 0.6555 -1.5060 0.7442
C 0.9400 -0.6470 1.8304
F -0.1218 -0.5568 2.6785
F 1.9386 -1.2170 2.5387
C -0.3470 0.1634 -0.7721
C -1.1690 0.5214 -1.7869
O -1.1594 1.8753 -1.8769
C -0.3153 2.2726 -0.8989
N 0.1975 1.3147 -0.2085
H 0.6955 -2.4922 0.9592
H 1.2111 0.3513 1.5169
H -1.7765 -0.0272 -2.4797
H -0.1545 3.3298 -0.7926

15
O=C(NC(F)F)c1cocn1 conformer 4, 6.95 kcal/mol
O -1.8673 -0.1255 0.8260
C -0.8111 0.0338 0.2629
N -0.5629 1.0892 -0.5927
C -1.5636 2.0314 -0.8915
F -1.0395 3.2793 -0.8583
F -2.0261 1.8601 -2.1553
C 0.3550 -0.8553 0.4661
C 1.6768 -0.5790 0.3453
O 2.3742 -1.6912 0.6917
C 1.4133 -2.5955 1.0074
N 0.2064 -2.1663 0.9020
H 0.2309 1.0523 -1.2092
H -2.3844 1.9457 -0.1890
H 2.2492 0.2914 0.0846
H 1.7491 -3.5704 1.3101

### O=C(N[C@@H](F)c1nnon1)[C@@]12CC[C@@H]1COC2

| conformer | shape | energy above the lowest (kcal/mol) |
| --- | --- | --- |
| 1 | O1-C2-N3-C4 9°; C2-N3-C4-F5 92°; N3-C4-C6-N7 -42°; O1-C2-C11-C12 7°; hydrogen bond N3-H···O16 2.15 Å | 0.00 |
| 2 | O1-C2-N3-C4 10°; C2-N3-C4-F5 90°; N3-C4-C6-N7 -38°; O1-C2-C11-C12 27° | 0.96 |
| 3 | O1-C2-N3-C4 3°; C2-N3-C4-F5 95°; N3-C4-C6-N7 169°; O1-C2-C11-C12 -139° | 1.03 |
| 4 | O1-C2-N3-C4 4°; C2-N3-C4-F5 96°; N3-C4-C6-N7 172°; O1-C2-C11-C12 30° | 1.46 |
| 5 | O1-C2-N3-C4 3°; C2-N3-C4-F5 93°; N3-C4-C6-N7 169°; O1-C2-C11-C12 124° | 1.93 |